## Conformers (computed, isolated molecules, atoms numbered as in the SMILES, hydrogens last, machine-learned potential, ±0.1 kcal/mol)

### CO[C@@H]1CSCCC[C@H]2[C@H]3CO[C@@](C)([Si](C)(C)C)[C@@H]3S[C@@H]21

| conformer | shape | relative energy (kcal/mol) |
| --- | --- | --- |
| 1 | C1-O2-C3-C4 -125°; O12-C13-Si15-C16 178° | 0.00 |
| 2 | C1-O2-C3-C4 -82°; O12-C13-Si15-C16 174° | 0.84 |
| 3 | C1-O2-C3-C4 -71°; O12-C13-Si15-C16 173° | 1.49 |
| 4 | C1-O2-C3-C4 -159°; O12-C13-Si15-C16 -67° | 4.09 |

### Nc1ccc([C@@H](O)C(=O)CO)cc1

| conformer | shape | relative energy (kcal/mol) |
| --- | --- | --- |
| 1 | H14-N1-C2-C3 157°; C4-C5-C6-O7 -48°; C5-C6-O7-H19 134°; C5-C6-C8-O9 -130°; C6-C8-C10-O11 171°; hydrogen bond O7-H···O9 2.01 Å; hydrogen bond O11-H···O9 2.06 Å | 0.00 |
| 2 | H14-N1-C2-C3 158°; C4-C5-C6-O7 138°; C5-C6-O7-H19 133°; C5-C6-C8-O9 -130°; C6-C8-C10-O11 172°; hydrogen bond O7-H···O9 2.01 Å; hydrogen bond O11-H···O9 2.05 Å | 0.06 |
| 3 | H14-N1-C2-C3 157°; C4-C5-C6-O7 151°; C5-C6-O7-H19 -51°; C5-C6-C8-O9 80°; C6-C8-C10-O11 175°; hydrogen bond O11-H···O9 2.03 Å | 1.77 |
| 4 | H14-N1-C2-C3 -25°; C4-C5-C6-O7 153°; C5-C6-O7-H19 -52°; C5-C6-C8-O9 80°; C6-C8-C10-O11 175°; hydrogen bond O11-H···O9 2.03 Å | 1.94 |

### CS(=O)(=O)[C@@H](CCl)C(=O)NCF

| conformer | shape | relative energy (kcal/mol) |
| --- | --- | --- |
| 1 | C1-S2-C5-C6 -61°; S2-C5-C6-Cl7 -166°; S2-C5-C8-O9 -84°; C5-C8-N10-C11 -179°; C8-N10-C11-F12 -100° | 0.00 |
| 2 | C1-S2-C5-C6 -72°; S2-C5-C6-Cl7 -162°; S2-C5-C8-O9 -102°; C5-C8-N10-C11 -180°; C8-N10-C11-F12 -99° | 0.13 |
| 3 | C1-S2-C5-C6 165°; S2-C5-C6-Cl7 72°; S2-C5-C8-O9 148°; C5-C8-N10-C11 177°; C8-N10-C11-F12 -92°; hydrogen bond N10-H···O3 1.98 Å | 0.91 |
| 4 | C1-S2-C5-C6 66°; S2-C5-C6-Cl7 -157°; S2-C5-C8-O9 -121°; C5-C8-N10-C11 -176°; C8-N10-C11-F12 83°; hydrogen bond N10-H···O3 2.06 Å | 2.48 |

### CC[C@@H]1CC[C@@H]1OC(F)(F)F

| conformer | shape | relative energy (kcal/mol) |
| --- | --- | --- |
| 1 | C1-C2-C3-C4 -77°; C5-C6-O7-C8 165°; C6-O7-C8-F9 175° | 0.00 |
| 2 | C1-C2-C3-C4 -77°; C5-C6-O7-C8 82°; C6-O7-C8-F9 62° | 0.34 |
| 3 | C1-C2-C3-C4 -179°; C5-C6-O7-C8 80°; C6-O7-C8-F9 -179° | 0.75 |
| 4 | C1-C2-C3-C4 179°; C5-C6-O7-C8 149°; C6-O7-C8-F9 54° | 0.90 |
| 5 | C1-C2-C3-C4 -67°; C5-C6-O7-C8 95°; C6-O7-C8-F9 -57° | 1.42 |

### CO[C@@H](N)Cc1cccs1

| conformer | shape | relative energy (kcal/mol) |
| --- | --- | --- |
| 1 | C1-O2-C3-N4 167°; O2-C3-N4-H15 65°; O2-C3-C5-C6 -63°; C3-C5-C6-C7 -97° | 0.00 |
| 2 | C1-O2-C3-N4 66°; O2-C3-N4-H15 73°; O2-C3-C5-C6 178°; C3-C5-C6-C7 103° | 0.60 |
| 3 | C1-O2-C3-N4 135°; O2-C3-N4-H15 61°; O2-C3-C5-C6 57°; C3-C5-C6-C7 -94° | 0.96 |
| 4 | C1-O2-C3-N4 64°; O2-C3-N4-H15 79°; O2-C3-C5-C6 -69°; C3-C5-C6-C7 70° | 1.02 |
| 5 | C1-O2-C3-N4 160°; O2-C3-N4-H15 57°; O2-C3-C5-C6 164°; C3-C5-C6-C7 72° | 1.37 |

### C[C@@H](c1ccco1)[C@@]12CCCCC[C@@]1(S(N)(=O)=O)CCC2

| conformer | shape | relative energy (kcal/mol) |
| --- | --- | --- |
| 1 | C1-C2-C3-C4 44°; C1-C2-C8-C9 41°; C13-C14-S15-N16 59°; C14-S15-N16-H39 -121° | 0.00 |
| 2 | C1-C2-C3-C4 -127°; C1-C2-C8-C9 36°; C13-C14-S15-N16 57°; C14-S15-N16-H39 -122° | 0.10 |
| 3 | C1-C2-C3-C4 44°; C1-C2-C8-C9 42°; C13-C14-S15-N16 173°; C14-S15-N16-H39 -111° | 2.23 |
| 4 | C1-C2-C3-C4 -117°; C1-C2-C8-C9 56°; C13-C14-S15-N16 -178°; C14-S15-N16-H39 -107° | 2.67 |
| 5 | C1-C2-C3-C4 46°; C1-C2-C8-C9 43°; C13-C14-S15-N16 -63°; C14-S15-N16-H39 118° | 2.76 |